# Conformers (computed, isolated molecules, atoms numbered as in the SMILES, hydrogens last, machine-learned potential, ±0.1 kcal/mol)

## CC(C)(C)C(=S)C[N+](=O)[O-]

conformer: shape, energy above the lowest (kcal/mol)
1: C1-C2-C5-S6 140°; C2-C5-C7-N8 -62°; C5-C7-N8-O9 -65°, 0.00
2: C1-C2-C5-S6 -2°; C2-C5-C7-N8 -118°; C5-C7-N8-O9 42°, 0.06
3: C1-C2-C5-S6 -45°; C2-C5-C7-N8 88°; C5-C7-N8-O9 -72°, 1.21

## O=[N+]([O-])COC(=S)C[SiH3]

1: O1-N2-C4-O5 -180°; N2-C4-O5-C6 79°; C4-O5-C6-S7 6°; O5-C6-C8-Si9 82°, 0.00
2: O1-N2-C4-O5 178°; N2-C4-O5-C6 -80°; C4-O5-C6-S7 -3°; O5-C6-C8-Si9 81°, 0.73
3: O1-N2-C4-O5 164°; N2-C4-O5-C6 170°; C4-O5-C6-S7 1°; O5-C6-C8-Si9 90°, 3.28
4: O1-N2-C4-O5 -23°; N2-C4-O5-C6 161°; C4-O5-C6-S7 1°; O5-C6-C8-Si9 -93°, 3.35

16
O=[N+]([O-])COC(=S)C[SiH3] conformer 1, 0.00 kcal/mol
O 3.292 -1.219 -0.981
N 2.142 -0.841 -0.841
O 1.135 -1.448 -1.140
C 2.013 0.543 -0.243
O 0.684 0.903 -0.111
C -0.016 0.394 0.942
S 0.629 -0.502 2.133
C -1.446 0.742 0.789
Si -2.316 -0.462 -0.390
H 2.475 1.217 -0.955
H 2.544 0.500 0.703
H -1.941 0.691 1.755
H -1.544 1.746 0.372
H -3.745 -0.096 -0.402
H -1.755 -0.332 -1.743
H -2.150 -1.835 0.112

16
O=[N+]([O-])COC(=S)C[SiH3] conformer 2, 0.73 kcal/mol
O 2.522 -0.359 3.094
N 2.102 -0.519 1.961
O 2.756 -0.753 0.968
C 0.597 -0.426 1.842
O 0.187 -0.572 0.528
C 0.274 0.508 -0.296
S 0.768 1.984 0.163
C -0.211 0.131 -1.646
Si -2.099 0.187 -1.737
H 0.205 -1.262 2.410
H 0.332 0.535 2.270
H 0.185 0.826 -2.382
H 0.115 -0.883 -1.883
H -2.508 -0.167 -3.107
H -2.556 1.547 -1.405
H -2.669 -0.778 -0.780

16
O=[N+]([O-])COC(=S)C[SiH3] conformer 3, 3.28 kcal/mol
O -0.255 1.134 -3.888
N -0.159 0.408 -2.912
O 0.070 -0.783 -2.914
C -0.300 1.131 -1.605
O -0.530 0.166 -0.622
C -0.481 0.574 0.661
S -0.208 2.111 1.127
C -0.650 -0.591 1.564
Si 1.033 -1.359 1.965
H 0.629 1.672 -1.443
H -1.130 1.822 -1.715
H -1.109 -0.270 2.496
H -1.269 -1.349 1.084
H 1.747 -1.633 0.706
H 1.808 -0.418 2.791
H 0.806 -2.614 2.704

16
O=[N+]([O-])COC(=S)C[SiH3] conformer 4, 3.35 kcal/mol
O 0.007 2.108 -2.520
N 0.863 2.382 -1.707
O 1.499 3.422 -1.641
C 1.266 1.354 -0.693
O 0.202 0.459 -0.566
C 0.464 -0.751 -0.034
S 1.927 -1.229 0.501
C -0.788 -1.544 0.049
Si -1.602 -1.326 1.743
H 1.471 1.886 0.230
H 2.165 0.872 -1.070
H -0.557 -2.600 -0.073
H -1.486 -1.222 -0.723
H -0.723 -1.895 2.777
H -2.897 -2.028 1.730
H -1.810 0.112 1.996

## S/C=C/c1ccncc1

1: H10-S1-C2-C3 0°; C2-C3-C4-C5 177°, 0.00
2: H10-S1-C2-C3 -158°; C2-C3-C4-C5 16°, 0.27

16
S/C=C/c1ccncc1 conformer 1, 0.00 kcal/mol
S 0.981 -1.959 -3.377
C 0.567 -0.807 -2.136
C 0.332 -1.066 -0.843
C -0.019 -0.065 0.165
C -0.295 -0.475 1.470
C -0.637 0.469 2.430
N -0.722 1.778 2.190
C -0.453 2.169 0.939
C -0.103 1.307 -0.089
H 0.969 -3.045 -2.596
H 0.510 0.201 -2.526
H 0.392 -2.089 -0.489
H -0.247 -1.522 1.736
H -0.854 0.157 3.444
H -0.521 3.232 0.750
H 0.099 1.714 -1.069

16
S/C=C/c1ccncc1 conformer 2, 0.27 kcal/mol
S -1.346 -3.048 -2.138
C -0.833 -1.938 -0.886
C -0.399 -0.704 -1.170
C 0.114 0.245 -0.182
C 0.506 -0.117 1.110
C 0.950 0.863 1.984
N 1.043 2.161 1.674
C 0.681 2.501 0.435
C 0.221 1.596 -0.513
H -2.094 -3.830 -1.355
H -0.844 -2.316 0.127
H -0.450 -0.351 -2.194
H 0.488 -1.148 1.433
H 1.256 0.594 2.987
H 0.763 3.551 0.188
H -0.058 1.941 -1.499

## S/C=C\c1ccncc1

1: H10-S1-C2-C3 -173°; C2-C3-C4-C5 162°, 0.00
2: H10-S1-C2-C3 -8°; C2-C3-C4-C5 138°, 0.47

16
S/C=C\c1ccncc1 conformer 1, 0.00 kcal/mol
S -0.333 -2.983 0.532
C 0.692 -2.224 -0.667
C 0.823 -0.909 -0.905
C 0.173 0.222 -0.249
C 0.739 1.494 -0.390
C 0.148 2.583 0.231
N -0.963 2.507 0.970
C -1.511 1.296 1.090
C -0.996 0.142 0.512
H 0.132 -4.219 0.331
H 1.279 -2.914 -1.256
H 1.540 -0.644 -1.673
H 1.637 1.628 -0.977
H 0.585 3.568 0.130
H -2.418 1.242 1.678
H -1.529 -0.787 0.642

16
S/C=C\c1ccncc1 conformer 2, 0.47 kcal/mol
S 2.618 -1.460 -1.090
C 2.090 -1.359 0.573
C 1.000 -0.784 1.102
C -0.040 -0.019 0.403
C -1.384 -0.205 0.732
C -2.357 0.536 0.077
N -2.091 1.448 -0.863
C -0.804 1.638 -1.161
C 0.243 0.944 -0.568
H 1.519 -0.950 -1.656
H 2.765 -1.892 1.228
H 0.844 -0.934 2.163
H -1.668 -0.926 1.486
H -3.402 0.395 0.319
H -0.596 2.392 -1.909
H 1.264 1.174 -0.837

## CS(=O)(=O)c1ccnnc1CCCc1ncc[nH]1

1: C1-S2-C5-C6 -84°; N9-C10-C11-C12 100°; C10-C11-C12-C13 -57°; C11-C12-C13-C14 79°; C12-C13-C14-N15 57°, 0.00
2: C1-S2-C5-C6 105°; N9-C10-C11-C12 87°; C10-C11-C12-C13 -63°; C11-C12-C13-C14 -60°; C12-C13-C14-N15 -92°; hydrogen bond N18-H···N9 2.12 Å, 0.38
3: C1-S2-C5-C6 -106°; N9-C10-C11-C12 -72°; C10-C11-C12-C13 -72°; C11-C12-C13-C14 70°; C12-C13-C14-N15 49°, 0.71
4: C1-S2-C5-C6 110°; N9-C10-C11-C12 85°; C10-C11-C12-C13 -178°; C11-C12-C13-C14 -58°; C12-C13-C14-N15 145°; hydrogen bond N18-H···O4 2.04 Å, 0.99
5: C1-S2-C5-C6 -103°; N9-C10-C11-C12 20°; C10-C11-C12-C13 66°; C11-C12-C13-C14 65°; C12-C13-C14-N15 -76°, 1.31

## C#CCOc1cccc(C)c1

1: C2-C3-O4-C5 73°; C3-O4-C5-C6 -2°, 0.00
2: C2-C3-O4-C5 -73°; C3-O4-C5-C6 -178°, 0.03
3: C2-C3-O4-C5 179°; C3-O4-C5-C6 1°, 0.51
4: C2-C3-O4-C5 -179°; C3-O4-C5-C6 179°, 0.65